## Computed heats of reaction (gas phase, 298.15 K, machine-learned potential, ±0.8 kcal/mol)

| reaction | ΔH (kcal/mol) | Gibbs energy of reaction (kcal/mol) |
| --- | --- | --- |
| FC(F)(F)c1cnc(S)nc1 + nitric acid, O[N+](=O)[O-] → O=[N+]([O-])c1nc(S)ncc1C(F)(F)F + water, O | -20.3 | -18.9 |
| FC(F)(F)c1cnc(S)nc1 + chlorine, ClCl → FC(F)(F)c1cnc(S)nc1Cl + hydrogen chloride, Cl | -28.1 | -27.3 |